## Effects of one substituent (calculated, isolated molecules, 298.15 K, machine-learned potential, ±0.5 kcal/mol)

### Bond dissociation enthalpy

| substituent | molecule | product | bond dissociation enthalpy (kcal/mol) |
| --- | --- | --- | --- |
| amino | NCCCN[N+](=O)[O-] | NCC[CH]N[N+](=O)[O-] + [H] | 92.3 |
| hydroxy | O=[N+]([O-])NCCCO | O=[N+]([O-])N[CH]CCO + [H] | 92.6 |
| methoxy | COCCCN[N+](=O)[O-] | COCC[CH]N[N+](=O)[O-] + [H] | 92.7 |
| H | CCCN[N+](=O)[O-] | CC[CH]N[N+](=O)[O-] + [H] | 94.2 |
| nitro | O=[N+]([O-])CCCN[N+](=O)[O-] | O=[N+]([O-])CC[CH]N[N+](=O)[O-] + [H] | 94.4 |

| substituent | molecule | product | bond dissociation enthalpy (kcal/mol) |
| --- | --- | --- | --- |
| ethyl | CCc1ccccn1 (2-ethylpyridine) | CCc1ccc[c]n1 + [H] | 106.9 |
| amino | Nc1ccccn1 (2-aminopyridine) | Nc1ccc[c]n1 + [H] | 107.4 |
| methoxy | COc1ccccn1 (2-methoxypyridine) | COc1ccc[c]n1 + [H] | 108.0 |
| trifluoromethyl | FC(F)(F)c1ccccn1 (2-trifluoromethylpyridine) | FC(F)(F)c1ccc[c]n1 + [H] | 108.2 |
| hydroxymethyl | OCc1ccccn1 (2-hydroxymethylpyridine) | OCc1ccc[c]n1 + [H] | 108.4 |

### Proton affinity

| substituent | molecule | product | proton affinity (kcal/mol) |
| --- | --- | --- | --- |
| acetyl | CC(=O)NC(=O)NCO | CC(=O)NC(=[OH+])NCO | 211.2 |
| hydroxymethyl | O=C(NCO)NCO | OCNC(=[OH+])NCO | 214.2 |
| tert-butyl | CC(C)(C)NC(=O)NCO | CC(C)(C)NC(=[OH+])NCO | 218.8 |
| dimethylphosphino | CP(C)NC(=O)NCO | CP(C)NC(=[OH+])NCO | 219.6 |
| 2-oxopropyl | CC(=O)CNC(=O)NCO | CC(=O)CNC(=[OH+])NCO | 219.8 |